**Isomers, calculated (gas phase, 298.15 K)**

**C17H18BrN5O (±1 kcal/mol)**

isomer: enthalpy above the lowest of these (kcal/mol)
C[C@H](c1ccncc1N)[C@@]1(Cc2ccn[nH]2)c2oncc2C[C@@H]1Br: 0.0
C=C(c1ccc(Br)c2nnc3c(N(C)C)c(O)cnc3c12)N(C)C: 3.2

**C15H20O2 (±0.3 kcal/mol)**

O[C@H](c1ccccc1)[C@]12CCC[C@@H]1CCOC2: 4.7
O[C@H](c1ccccc1)[C@@]12CCC[C@H]1CCOC2: 4.1
O[C@H](c1ccccc1)[C@]12CCC[C@H]1CCOC2: 1.1
O[C@H](c1ccccc1)[C@@]12CCC[C@@H]1CCOC2: 0.0

**C4H4BrN3O (±0.19 kcal/mol)**

O/N=C\c1cc(Br)[nH]n1: 0.4
O/N=C/c1cc(Br)[nH]n1: 0.0

**C8H10F2O (±0.5 kcal/mol)**

C=C[C@H]1CC[C@H](C(F)F)C1=O: 0.8
C=C(C)[C@H](C=O)/C=C/C(F)F: 21.8
FC(F)CCCc1ccco1: 0.0
C=C/C=C\O[C@H](C=C)C(F)F: 37.6
CO/C=C/C=C/C=C/C(F)F: 31.0

**C7H9NOSi (±0.2 kcal/mol)**

[SiH3][C@H]1O[C@@H]1c1ccncc1: 0.0
[SiH3][C@H]1O[C@H]1c1ccncc1: 1.2

**C10H17F3S (±0.2 kcal/mol)**

CC(C)[C@]1(S)CCCC[C@@H]1C(F)(F)F: 0.8
CC(C)[C@]1(S)CCCC[C@H]1C(F)(F)F: 0.0

**C19H35NO (±0.3 kcal/mol)**

CC(C)(C)[C@H]1CNC[C@H]1O[C@H]1CCC[C@H]2CCCCC[C@@H]21: 2.1
CC(C)(C)[C@H]1CNC[C@H]1O[C@@H]1CCC[C@H]2CCCCC[C@@H]21: 0.0
CC(C)(C)[C@H]1CNC[C@@H]1O[C@@H]1CCC[C@H]2CCCCC[C@H]21: 2.6
CC(C)(C)[C@H]1CNC[C@@H]1O[C@H]1CCC[C@@H]2CCCCC[C@H]21: 0.1

**C6H6O6 (±0.2 kcal/mol)**

O=C(O)[C@H]1C[C@@H](C(=O)O)OC1=O: 1.3
O=C(O)[C@H]1C[C@H](C(=O)O)OC1=O: 0.0